Vibrations (calculated, gas phase, harmonic):

**C[C@@H]1C[C@@H](C(C)(C)C)CC[C@H]2CSCC[C@@H]2S1, C15H28S2**

Harmonic vibrations (cm^-1): 22, 37, 66, 74, 121, 158, 173, 192, 210, 223, 234, 238, 254, 268, 286, 299, 302, 315, 323, 339, 377, 394, 402, 411, 436, 441, 455, 468, 518, 560, 582, 672, 702, 731, 752, 775, 802, 823, 845, 877, 893, 913, 938, 946, 947, 950, 957, 982, 1006, 1014, 1032, 1037, 1043, 1053, 1076, 1085, 1109, 1127, 1131, 1161, 1165, 1178, 1187, 1218, 1231, 1237, 1246, 1257, 1271, 1283, 1290, 1304, 1315, 1329, 1333, 1337, 1361, 1361, 1369, 1380, 1394, 1398, 1401, 1402, 1410, 1418, 1430, 1460, 1472, 1479, 1481, 1484, 1491, 1494, 1496, 1500, 1507, 1514, 1517, 1521, 1531, 3010, 3011, 3015, 3024, 3025, 3025, 3026, 3029, 3031, 3032, 3034, 3037, 3054, 3067, 3082, 3083, 3089, 3094, 3095, 3096, 3102, 3106, 3109, 3113, 3113, 3117, 3122, 3125
Zero-point energy: 11.089 eV
Entropy at 298.15 K (vibrations below 60 cm^-1 counted as 60): 571.5 J/(mol K)
Rotational constants (GHz): 0.652, 0.229, 0.187

**CC(C)[C@@H]1C[C@@H](C)C[C@H](N(C)C)C1, C12H25N**

Harmonic vibrations (cm^-1): 40, 61, 98, 105, 140, 165, 207, 212, 227, 247, 256, 258, 293, 305, 327, 344, 394, 403, 415, 441, 461, 493, 516, 552, 626, 818, 824, 861, 881, 886, 916, 928, 934, 970, 977, 991, 1029, 1036, 1068, 1072, 1084, 1107, 1118, 1127, 1135, 1166, 1178, 1193, 1195, 1201, 1233, 1271, 1282, 1298, 1304, 1314, 1345, 1350, 1359, 1368, 1374, 1385, 1396, 1401, 1405, 1417, 1421, 1422, 1444, 1471, 1483, 1486, 1490, 1493, 1499, 1504, 1506, 1508, 1511, 1513, 1514, 1525, 1525, 2947, 2955, 2984, 2998, 3003, 3012, 3016, 3025, 3026, 3030, 3031, 3035, 3066, 3069, 3076, 3079, 3095, 3100, 3102, 3104, 3114, 3115, 3125, 3127, 3128
Zero-point energy: 9.699 eV
Entropy at 298.15 K (vibrations below 60 cm^-1 counted as 60): 503.2 J/(mol K)
Rotational constants (GHz): 1.116, 0.500, 0.394

**CC(C)[C@@H]1C[C@H](C)C[C@@H](N(C)C)C1, C12H25N**

Harmonic vibrations (cm^-1): 49, 56, 78, 114, 129, 185, 228, 233, 236, 239, 248, 260, 292, 326, 353, 365, 370, 398, 429, 477, 490, 513, 521, 568, 694, 784, 819, 868, 876, 898, 921, 925, 929, 971, 984, 989, 1004, 1049, 1064, 1068, 1071, 1100, 1120, 1124, 1143, 1155, 1167, 1194, 1205, 1216, 1240, 1258, 1284, 1297, 1307, 1313, 1329, 1349, 1365, 1371, 1374, 1388, 1399, 1406, 1407, 1412, 1414, 1423, 1440, 1473, 1485, 1486, 1494, 1499, 1501, 1504, 1504, 1506, 1513, 1515, 1515, 1518, 1534, 2891, 2928, 2935, 2998, 3006, 3018, 3020, 3022, 3027, 3033, 3034, 3042, 3054, 3079, 3084, 3090, 3094, 3096, 3103, 3103, 3104, 3105, 3115, 3130, 3135
Zero-point energy: 9.705 eV
Entropy at 298.15 K (vibrations below 60 cm^-1 counted as 60): 500.0 J/(mol K)
Rotational constants (GHz): 0.941, 0.624, 0.429